Geometry and vibrations of CC(C)(C)[C@@H]1CC[C@H](c2ccc(F)cc2)C1=O, C15H19FO (computed, isolated molecules, Å, at the energy minimum)

Frequencies (harmonic, cm-1): 25, 43, 64, 88, 132, 172, 187, 230, 246, 264, 276, 282, 318, 322, 347, 364, 374, 404, 420, 426, 446, 493, 510, 542, 578, 619, 640, 667, 719, 734, 796, 829, 835, 845, 864, 898, 931, 948, 951, 954, 961, 964, 983, 1001, 1035, 1036, 1044, 1070, 1090, 1121, 1148, 1174, 1181, 1186, 1209, 1220, 1261, 1264, 1268, 1282, 1304, 1313, 1323, 1328, 1342, 1353, 1361, 1401, 1405, 1431, 1442, 1484, 1490, 1496, 1501, 1511, 1514, 1516, 1527, 1551, 1641, 1657, 1784, 3002, 3024, 3027, 3031, 3050, 3060, 3079, 3094, 3099, 3102, 3107, 3109, 3110, 3117, 3140, 3193, 3198, 3215, 3216
Zero-point energy: 807.1 kJ/mol
Entropy at 298.15 K (vibrations below 60 cm^-1 counted as 60): 521.6 J/(mol K)
Rotational constants (GHz): 0.805, 0.294, 0.282

36
C15H19FO
C 2.389 -0.590 -2.120
C 1.922 0.215 -0.908
C 0.773 1.136 -1.320
C 3.092 1.062 -0.407
C 1.474 -0.769 0.196
C 0.508 -1.881 -0.234
C -0.279 -2.224 1.036
C -0.519 -0.875 1.708
C -1.687 -0.065 1.170
C -2.525 -0.515 0.153
C -3.575 0.270 -0.316
C -3.772 1.514 0.247
F -4.783 2.279 -0.199
C -2.962 1.999 1.260
C -1.921 1.203 1.714
C 0.775 -0.115 1.390
O 1.174 0.837 2.015
H 1.574 -1.156 -2.571
H 2.789 0.082 -2.880
H 3.178 -1.291 -1.842
H 1.096 1.783 -2.137
H -0.096 0.575 -1.665
H 0.460 1.773 -0.492
H 3.420 1.743 -1.194
H 3.938 0.427 -0.137
H 2.812 1.645 0.467
H 2.378 -1.232 0.611
H -0.170 -1.507 -1.003
H 1.026 -2.744 -0.646
H 0.341 -2.835 1.694
H -1.192 -2.784 0.842
H -0.616 -0.947 2.791
H -2.374 -1.489 -0.290
H -4.230 -0.073 -1.103
H -3.151 2.977 1.676
H -1.269 1.570 2.494